**Computed isomers (gas phase, 298.15 K)**

C4H6N2O2 (±1.5 kJ/mol)

isomer: relative enthalpy (kJ/mol)
N=C(CC=O)C(N)=O: 0.0
N=C(C=O)CC(N)=O: 4.0
[N-]=[N+]=CCCC(=O)O: 107.1
CC(CC(=O)O)=[N+]=[N-]: 108.0
COC(=O)C(C)=[N+]=[N-]: 120.8
CC(=O)OCC=[N+]=[N-]: 136.4
COC(=O)CC=[N+]=[N-]: 158.0
CC(=O)OC(C)=[N+]=[N-]: 169.4
N#C/C(CCO)=N\O: 207.1
CO/C(CC#N)=N/O: 210.5
COC/C(C#N)=N/O: 257.4
C#CC[C@H](N)[N+](=O)[O-]: 403.9

C15H13NO (±1.1 kJ/mol)

CC(=O)/C=C/C=C/C=C/c1ccc(C#N)cc1: 0.0
CC(=O)/C=C/C=C\C=C\c1ccc(C#N)cc1: 5.9
CC(=O)/C=C/C=C/C=C\c1ccc(C#N)cc1: 10.6
CC(=O)/C=C/C=C\C=C/c1ccc(C#N)cc1: 17.8

C5H8ClNO2 (±0.8 kJ/mol)

CC(=O)OC/C=N/CCl: 0.0
CC(=O)OC/C=N\CCl: 22.6

C10H10O2 (±2 kJ/mol)

CC(=O)CC(=O)c1ccccc1: 0.0
O=C(O)c1ccc(C2CC2)cc1: 7.9
CCC(=O)C(=O)c1ccccc1: 22.0
O=C(O)c1ccccc1C1CC1: 23.2
C=Cc1cccc(C(=O)CO)c1: 59.0
COc1ccc(/C=C/C=O)cc1: 100.3
CC(=O)[C@H]1O[C@@H]1c1ccccc1: 108.8
C=C[C@H](C=O)Oc1ccccc1: 135.8
c1cc([C@@H]2CO2)ccc1[C@H]1CO1: 233.4
C#Cc1cccc(OCOC)c1: 235.4
C#CC/C=C/C=C/C=C/C(=O)O: 237.0
C#CC/C(=C\C=C)C(=O)C(C)=O: 294.3